Relaxed molecules: calculated positions (Å); atoms in no particular order

22
C8H11NO2
H 2.93 -0.20 -0.72
C 2.00 -0.65 -0.39
H -3.17 1.04 -0.22
H 0.47 -0.52 2.37
H -1.34 2.46 1.12
C -1.23 1.45 0.73
N -0.06 0.17 1.87
H 2.13 -1.02 0.63
O -2.32 0.01 2.52
H 0.78 0.86 -1.38
O -1.78 1.51 -1.60
H -0.77 -1.02 -1.74
H 0.97 1.77 0.90
H -0.48 -1.60 -0.08
C 0.71 0.19 -0.53
C -2.13 1.31 -0.46
H 1.59 -1.57 -2.33
C -1.40 0.43 1.87
H 1.51 -2.77 -1.03
C 0.26 0.98 0.68
C 1.34 -1.72 -1.28
C -0.03 -1.11 -0.94

Bonds of each atom but hydrogen, with their lengths:
C2: H1 1.08, H8 1.09, C15 1.55, C21 1.54
C6: H5 1.09, C16 1.50, C18 1.54, C20 1.56
N7: H4 1.00, C18 1.36, C20 1.47
O9: C18 1.20
O11: C16 1.21
C15: C2 1.55, H10 1.08, C20 1.51, C22 1.55
C16: H3 1.10, C6 1.50, O11 1.21
C18: C6 1.54, N7 1.36, O9 1.20
C20: C6 1.56, N7 1.47, H13 1.08, C15 1.51
C21: C2 1.54, H17 1.09, H19 1.09, C22 1.54
C22: H12 1.09, H14 1.09, C15 1.55, C21 1.54

Double bonds: O9=C18, O11=C16

SMILES: O=C[C@H]1C(=O)N[C@H]1C1CCC1

Atoms in the order of the SMILES: O11, C16, C6, C18, O9, N7, C20, C15, C2, C21, C22


25
C7H14O3Si
H 1.75 -2.84 -1.67
H -2.30 1.99 1.41
C 1.57 -1.79 -1.89
H -1.18 -2.97 -0.38
C 0.00 2.20 0.90
C -0.65 2.21 2.28
C -0.75 1.45 -0.19
O -1.98 2.17 2.32
C 0.07 0.75 -1.20
H 1.01 1.83 1.01
H 1.26 -2.13 1.35
H 0.06 3.24 0.57
H 2.52 -1.27 -1.86
O 0.02 2.30 3.28
H -0.47 0.72 -2.15
C -1.28 -1.94 -0.74
H 2.00 -0.56 1.12
H -2.02 -1.44 -0.12
C 1.06 -1.10 1.05
H 0.38 -0.68 1.79
H 1.19 -1.73 -2.91
O -1.97 1.42 -0.20
H 1.04 1.22 -1.33
Si 0.36 -1.07 -0.68
H -1.67 -1.98 -1.76

Bonds of each atom but hydrogen, with their lengths:
C3: H1 1.09, H13 1.08, H21 1.09, Si24 1.86
C5: C6 1.53, C7 1.52, H10 1.08, H12 1.09
C6: C5 1.53, O8 1.33, O14 1.21
C7: C5 1.52, C9 1.48, O22 1.22
O8: H2 0.98, C6 1.33
C9: C7 1.48, H15 1.09, H23 1.09, Si24 1.91
O14: C6 1.21
C16: H4 1.10, H18 1.09, Si24 1.86, H25 1.09
C19: H11 1.09, H17 1.09, H20 1.09, Si24 1.87
O22: C7 1.22
Si24: C3 1.86, C9 1.91, C16 1.86, C19 1.87

Double bonds: C6=O14, C7=O22

SMILES: C[Si](C)(C)CC(=O)CC(=O)O

Atoms in the order of the SMILES: C3, Si24, C16, C19, C9, C7, O22, C5, C6, O14, O8